## Computed conformers (gas phase, atoms numbered as in the SMILES, hydrogens last, ±0.1 kcal/mol)

### C=C[C@H](F)OC/C=C\CC

conformer,shape,ΔE (kcal/mol)
1,C1-C2-C3-F4 -114°; C2-C3-O5-C6 -176°; C3-O5-C6-C7 66°; O5-C6-C7-C8 -111°; C7-C8-C9-C10 121°,0.00
2,C1-C2-C3-F4 -113°; C2-C3-O5-C6 -174°; C3-O5-C6-C7 69°; O5-C6-C7-C8 -112°; C7-C8-C9-C10 -109°,0.17
3,C1-C2-C3-F4 -8°; C2-C3-O5-C6 -174°; C3-O5-C6-C7 67°; O5-C6-C7-C8 -111°; C7-C8-C9-C10 122°,0.38
4,C1-C2-C3-F4 -8°; C2-C3-O5-C6 -171°; C3-O5-C6-C7 70°; O5-C6-C7-C8 -112°; C7-C8-C9-C10 -109°,0.54
5,C1-C2-C3-F4 -113°; C2-C3-O5-C6 -174°; C3-O5-C6-C7 171°; O5-C6-C7-C8 124°; C7-C8-C9-C10 -112°,1.18

### C=C[C@H](F)OC/C=C/CCl

conformer,shape,ΔE (kcal/mol)
1,C1-C2-C3-F4 -114°; C2-C3-O5-C6 -171°; C3-O5-C6-C7 73°; O5-C6-C7-C8 -119°; C7-C8-C9-Cl10 -116°,0.00
2,C1-C2-C3-F4 -117°; C2-C3-O5-C6 -166°; C3-O5-C6-C7 83°; O5-C6-C7-C8 7°; C7-C8-C9-Cl10 116°,0.07
3,C1-C2-C3-F4 -5°; C2-C3-O5-C6 -169°; C3-O5-C6-C7 74°; O5-C6-C7-C8 -120°; C7-C8-C9-Cl10 -117°,0.50
4,C1-C2-C3-F4 -115°; C2-C3-O5-C6 -174°; C3-O5-C6-C7 175°; O5-C6-C7-C8 1°; C7-C8-C9-Cl10 -116°,0.61
5,C1-C2-C3-F4 -115°; C2-C3-O5-C6 -175°; C3-O5-C6-C7 170°; O5-C6-C7-C8 -2°; C7-C8-C9-Cl10 -1°,0.77

### C=C[C@H](F)OC/C=C\CCl

conformer,shape,ΔE (kcal/mol)
1,C1-C2-C3-F4 -113°; C2-C3-O5-C6 -175°; C3-O5-C6-C7 73°; O5-C6-C7-C8 -105°; C7-C8-C9-Cl10 118°,0.00
2,C1-C2-C3-F4 -114°; C2-C3-O5-C6 -178°; C3-O5-C6-C7 66°; O5-C6-C7-C8 -112°; C7-C8-C9-Cl10 -107°,0.35
3,C1-C2-C3-F4 -113°; C2-C3-O5-C6 -175°; C3-O5-C6-C7 173°; O5-C6-C7-C8 121°; C7-C8-C9-Cl10 107°,1.18
4,C1-C2-C3-F4 -114°; C2-C3-O5-C6 -175°; C3-O5-C6-C7 169°; O5-C6-C7-C8 135°; C7-C8-C9-Cl10 -124°,1.45
5,C1-C2-C3-F4 -7°; C2-C3-O5-C6 -172°; C3-O5-C6-C7 171°; O5-C6-C7-C8 119°; C7-C8-C9-Cl10 108°,1.50

### C=C[C@H](F)OC/C=C/OC

conformer,shape,ΔE (kcal/mol)
1,C1-C2-C3-F4 -113°; C2-C3-O5-C6 -173°; C3-O5-C6-C7 72°; O5-C6-C7-C8 -115°; C7-C8-O9-C10 0°,0.00
2,C1-C2-C3-F4 -115°; C2-C3-O5-C6 -172°; C3-O5-C6-C7 -180°; O5-C6-C7-C8 -114°; C7-C8-O9-C10 -1°,0.93
3,C1-C2-C3-F4 -6°; C2-C3-O5-C6 -171°; C3-O5-C6-C7 -93°; O5-C6-C7-C8 -113°; C7-C8-O9-C10 -1°,1.55
4,C1-C2-C3-F4 -113°; C2-C3-O5-C6 -175°; C3-O5-C6-C7 170°; O5-C6-C7-C8 -6°; C7-C8-O9-C10 -1°,2.00

### C=C[C@H](F)OC/C=C/[Si](C)(C)C

conformer,shape,ΔE (kcal/mol)
1,C1-C2-C3-F4 -115°; C2-C3-O5-C6 -165°; C3-O5-C6-C7 83°; O5-C6-C7-C8 5°; C7-C8-Si9-C10 0°,0.00
2,C1-C2-C3-F4 -114°; C2-C3-O5-C6 -171°; C3-O5-C6-C7 71°; O5-C6-C7-C8 -124°; C7-C8-Si9-C10 -122°,0.06
3,C1-C2-C3-F4 -115°; C2-C3-O5-C6 -172°; C3-O5-C6-C7 70°; O5-C6-C7-C8 -126°; C7-C8-Si9-C10 -125°,0.09
4,C1-C2-C3-F4 -113°; C2-C3-O5-C6 -173°; C3-O5-C6-C7 170°; O5-C6-C7-C8 134°; C7-C8-Si9-C10 -115°,0.68
5,C1-C2-C3-F4 -113°; C2-C3-O5-C6 -171°; C3-O5-C6-C7 71°; O5-C6-C7-C8 -125°; C7-C8-Si9-C10 -58°,1.16

### C=C[C@H](F)OC/C=C\[Si](C)(C)C

conformer,shape,ΔE (kcal/mol)
1,C1-C2-C3-F4 -113°; C2-C3-O5-C6 -169°; C3-O5-C6-C7 76°; O5-C6-C7-C8 -129°; C7-C8-Si9-C10 -58°,0.00
2,C1-C2-C3-F4 133°; C2-C3-O5-C6 -167°; C3-O5-C6-C7 76°; O5-C6-C7-C8 -127°; C7-C8-Si9-C10 -177°,0.33
3,C1-C2-C3-F4 -115°; C2-C3-O5-C6 -174°; C3-O5-C6-C7 175°; O5-C6-C7-C8 118°; C7-C8-Si9-C10 -57°,0.83
4,C1-C2-C3-F4 127°; C2-C3-O5-C6 -174°; C3-O5-C6-C7 169°; O5-C6-C7-C8 117°; C7-C8-Si9-C10 -57°,1.16